Computed isomers (isolated molecules, 298.15 K)

C10H10N2 (±2 kJ/mol)

isomer: relative enthalpy (kJ/mol)
CCc1cccc2ccnnc12: 0
N#C/C=N/CCc1ccccc1: 19
N#CC[N@@]1C[C@@H]1c1ccccc1: 74
C#C[C@@H]1CN1c1ccc(N)cc1: 211

C9H10OS (±2 kJ/mol)

Cc1cccc(C(=O)CS)c1: 0
CSCc1cccc(C=O)c1: 21
CCC(=S)Oc1ccccc1: 47
OC/C=C/c1cccc(S)c1: 70
CCCC(=C=O)c1cccs1: 101
COc1ccc(CC=S)cc1: 109
C=Cc1cccc([S@@](C)=O)c1: 126
C=C(C)CC(=S)c1ccco1: 149

C8H12 (±0.8 kJ/mol)

C=CC/C=C/C=C/C: 0
C=CC/C=C/C=C\C: 5
C=CC/C=C\C=C\C: 5
C=CC/C=C\C=C/C: 11